Computed reaction thermochemistry (gas phase, 298.15 K, machine-learned potential, ±0.7 kcal/mol)

reaction	type	heat of reaction (kcal/mol)	Gibbs energy of reaction (kcal/mol)
O=C(O)C(F)Cl + methanol, CO → COC(=O)C(F)Cl + water, O	esterification with methanol	-5.8	-4.7
CCOCC(C)c1ncnn1CCc1ncc[nH]1 + chlorine, ClCl → CCOCC(C)c1ncnn1CCc1ncc(Cl)[nH]1 + hydrogen chloride, Cl	chlorination of the aromatic ring	-26.6	-26.4
CC(=O)OC(C)(C)CO + chlorine, ClCl → CC(=O)OC(C)(CO)CCl + hydrogen chloride, Cl	chlorination of a saturated carbon	-27.2	-26.6
COC(=O)c1ccnc(Cl)c1 + chlorine, ClCl → COC(=O)c1ccnc(Cl)c1Cl + hydrogen chloride, Cl	chlorination of the aromatic ring	-21.5	-21.1
COCC(O)CC(=O)O + methane, C → propionic acid, CCC(=O)O + COCCO	exchange of groups with methane	6.9	4.3
CC(=O)COC(=O)NCC(=O)O + methylamine, CN → CN=C(C)COC(=O)NCC(=O)O + water, O	imine formation with methylamine	0.0	0.6